**Computed conformers (isolated molecules, atoms numbered as in the SMILES, hydrogens last, from a machine-learned potential, ±0.004 eV)**

COC(=O)c1ccc(C2CCC2)cc1:

| conformer | shape | ΔE (eV) |
| --- | --- | --- |
| 1 | C1-O2-C3-O4 0°; O2-C3-C5-C6 0°; C7-C8-C9-C10 -127° | 0.000 |
| 2 | C1-O2-C3-O4 0°; O2-C3-C5-C6 180°; C7-C8-C9-C10 -131° | 0.002 |
| 3 | C1-O2-C3-O4 0°; O2-C3-C5-C6 179°; C7-C8-C9-C10 -48° | 0.005 |
| 4 | C1-O2-C3-O4 -1°; O2-C3-C5-C6 180°; C7-C8-C9-C10 -83° | 0.065 |
| 5 | C1-O2-C3-O4 0°; O2-C3-C5-C6 -180°; C7-C8-C9-C10 -124° | 0.083 |

COC(=O)c1ccc(CN)cc1:

| conformer | shape | ΔE (eV) |
| --- | --- | --- |
| 1 | C1-O2-C3-O4 0°; O2-C3-C5-C6 -3°; C7-C8-C9-N10 -39°; C8-C9-N10-H20 176° | 0.000 |
| 2 | C1-O2-C3-O4 0°; O2-C3-C5-C6 179°; C7-C8-C9-N10 88°; C8-C9-N10-H20 58° | 0.005 |

COC(=O)c1ccc(Cc2ccccc2)cc1:

| conformer | shape | ΔE (eV) |
| --- | --- | --- |
| 1 | C1-O2-C3-O4 0°; O2-C3-C5-C6 179°; C7-C8-C9-C10 -126°; C8-C9-C10-C11 -126° | 0.000 |
| 2 | C1-O2-C3-O4 0°; O2-C3-C5-C6 -179°; C7-C8-C9-C10 -48°; C8-C9-C10-C11 -56° | 0.002 |
| 3 | C1-O2-C3-O4 0°; O2-C3-C5-C6 180°; C7-C8-C9-C10 117°; C8-C9-C10-C11 137° | 0.002 |
| 4 | C1-O2-C3-O4 0°; O2-C3-C5-C6 0°; C7-C8-C9-C10 -66°; C8-C9-C10-C11 -69° | 0.003 |
| 5 | C1-O2-C3-O4 0°; O2-C3-C5-C6 -1°; C7-C8-C9-C10 180°; C8-C9-C10-C11 -91° | 0.010 |

COC(=O)c1ccc(OS(=O)(=O)O)cc1:

| conformer | shape | ΔE (eV) |
| --- | --- | --- |
| 1 | C1-O2-C3-O4 0°; O2-C3-C5-C6 180°; C7-C8-O9-S10 -103°; C8-O9-S10-O11 177°; O9-S10-O13-H21 -102° | 0.000 |
| 2 | C1-O2-C3-O4 0°; O2-C3-C5-C6 179°; C7-C8-O9-S10 80°; C8-O9-S10-O11 177°; O9-S10-O13-H21 -103° | 0.004 |
| 3 | C1-O2-C3-O4 0°; O2-C3-C5-C6 2°; C7-C8-O9-S10 -76°; C8-O9-S10-O11 43°; O9-S10-O13-H21 -86° | 0.004 |
| 4 | C1-O2-C3-O4 0°; O2-C3-C5-C6 -1°; C7-C8-O9-S10 28°; C8-O9-S10-O11 170°; O9-S10-O13-H21 -83° | 0.026 |
| 5 | C1-O2-C3-O4 0°; O2-C3-C5-C6 179°; C7-C8-O9-S10 -48°; C8-O9-S10-O11 -165°; O9-S10-O13-H21 84° | 0.027 |

COC(=O)c1ccc(S)cc1:

| conformer | shape | ΔE (eV) |
| --- | --- | --- |
| 1 | C1-O2-C3-O4 0°; O2-C3-C5-C6 0°; C7-C8-S9-H17 180° | 0.000 |
| 2 | C1-O2-C3-O4 0°; O2-C3-C5-C6 179°; C7-C8-S9-H17 178° | 0.002 |

COC(=O)c1ccc([Si](C)(C)C)cc1:

| conformer | shape | ΔE (eV) |
| --- | --- | --- |
| 1 | C1-O2-C3-O4 0°; O2-C3-C5-C6 180°; C7-C8-Si9-C10 0° | 0.000 |
| 2 | C1-O2-C3-O4 0°; O2-C3-C5-C6 1°; C7-C8-Si9-C10 17° | 0.003 |